# Geometry, calculated (gas phase, Å, at the energy minimum)

35
C12H15N5OS2
C 2.60 0.94 0.80
C -3.48 -0.89 -2.92
S -0.25 -2.07 -0.71
C -0.50 0.80 0.66
C 0.15 -3.30 -1.97
N -3.41 0.47 -2.90
H 1.08 -0.47 2.68
H -0.28 2.81 1.22
N -2.84 -3.06 -2.44
C -2.57 -1.76 -2.25
N -0.73 0.99 -0.69
H 3.54 1.13 0.28
N -2.50 0.98 -2.14
C 1.66 2.12 0.60
H 1.71 0.35 4.10
S -4.14 -3.10 -3.38
H 1.06 -3.76 -1.63
H -0.41 1.38 3.28
H 3.51 -0.15 2.43
H 0.34 -2.81 -2.93
H 3.35 1.58 2.71
C 0.54 1.61 2.80
H -0.66 1.94 -1.03
C -1.53 -1.17 -1.49
H -0.64 -4.04 -2.07
C -1.61 0.21 -1.44
N -4.43 -1.54 -3.62
H 2.16 0.04 0.36
C 0.32 1.90 1.32
C 1.53 0.46 3.03
H 0.93 2.52 3.26
H 1.50 2.31 -0.46
H 2.11 3.02 1.02
O -0.95 -0.17 1.24
C 2.84 0.70 2.29

Structure: CSc1c(NC(=O)C2CCCCC2)nnc2nsnc12

23
C6H14N2O
H 1.11 0.33 2.35
H 1.82 -0.45 -1.30
H -2.34 -2.01 -1.38
C 2.43 0.28 0.65
H -3.63 0.02 -0.92
H -2.60 1.84 0.22
N -0.02 -0.10 0.68
C 1.22 -0.23 1.42
H -2.86 -0.68 0.50
C -1.93 1.11 -0.23
H 1.35 -1.28 1.67
H 3.55 -0.11 -1.17
H 2.26 1.34 0.42
O -0.35 2.05 1.29
C 2.69 -0.50 -0.63
N -1.86 -1.13 -1.27
H 3.30 0.23 1.30
H 2.88 -1.55 -0.41
C -0.69 1.07 0.65
C -2.66 -0.20 -0.46
H -1.62 1.53 -1.20
H -0.32 -0.81 0.03
H -1.73 -0.75 -2.20

Structure: CCCNC(=O)CCN